# Effects of one substituent (calculated, gas phase, 298.15 K, ±1.9 kJ/mol)

## Bond dissociation enthalpy

substituent: molecule, product, bond dissociation enthalpy (kJ/mol)
formyl: O=C[SiH2]C[N+](=O)[O-], O=C[SiH2] + [CH2][N+](=O)[O-], 350
H: O=[N+]([O-])C[SiH3], [CH2][N+](=O)[O-] + [SiH3], 356
2-furyl: O=[N+]([O-])C[SiH2]c1ccco1, [CH2][N+](=O)[O-] + [SiH2]c1ccco1, 359
4-methoxyphenyl: COc1ccc([SiH2]C[N+](=O)[O-])cc1, COc1ccc([SiH2])cc1 + [CH2][N+](=O)[O-], 362
cyanomethyl: N#CC[SiH2]C[N+](=O)[O-], N#CC[SiH2] + [CH2][N+](=O)[O-], 371

acetyl: CC(=O)OC(COc1ccccc1)C(C)=O, CC([O])=O + CC(=O)[CH]COc1ccccc1, 339
bromo: CC(=O)OC(Br)COc1ccccc1, CC([O])=O + Br[CH]COc1ccccc1, 370
H: CC(=O)OCCOc1ccccc1, CC([O])=O + [CH2]COc1ccccc1, 372
methoxymethyl: COCC(COc1ccccc1)OC(C)=O, COC[CH]COc1ccccc1 + CC([O])=O, 375
fluoro: CC(=O)OC(F)COc1ccccc1, CC([O])=O + F[CH]COc1ccccc1, 396

## Deprotonation enthalpy

substituent: molecule, product, deprotonation enthalpy (kJ/mol)
carboxy: N#CC[SiH2]C(=O)O, N#C[CH-][SiH2]C(=O)O, 1432
oxiranyl: N#CC[SiH2]C1CO1, N#C[CH-][SiH2]C1CO1, 1467
methoxy: CO[SiH2]CC#N, CO[SiH2][CH-]C#N, 1468
H: N#CC[SiH3], N#C[CH-][SiH3], 1485
isopropyl: CC(C)[SiH2]CC#N, CC(C)[SiH2][CH-]C#N, 1485